**Dissociation curves (computed, isolated molecules, molecules kept rigid in the shapes that they have in contact, zero with the same shapes far apart, machine-learned potential, ±0.1 kcal/mol)**

N#CNC(N)=O and CNC(C)=O, H···O

distance (Å),energy (kcal/mol)
1.35,-4.5
1.55,-11.8
1.75,-13.3
1.95,-12.5
2.15,-10.9
2.45,-8.4
2.75,-6.3
3.25,-3.9
3.75,-2.5
4.75,-1.2
5.75,-0.6
7.75,-0.2

CN(C)[C@@H](F)Cl and O=c1cc[nH]c(=O)[nH]1, N···H

distance (Å),energy (kcal/mol)
1.52,-5.0
1.72,-10.6
1.92,-11.8
2.12,-11.2
2.32,-9.8
2.62,-7.6
2.92,-5.7
3.42,-3.5
3.92,-2.2
4.92,-1.0
5.92,-0.6
7.92,-0.2

CC(C)CF and O=c1cccc[nH]1, F···H

distance (Å),energy (kcal/mol)
1.50,-3.0
1.70,-7.6
1.90,-8.6
2.10,-8.1
2.30,-7.1
2.60,-5.5
2.90,-4.2
3.40,-2.7
3.90,-1.7
4.90,-0.8
5.90,-0.5
7.90,-0.2

C1CO1 and O=c1cccc[nH]1, O···H

distance (Å),energy (kcal/mol)
1.44,-3.9
1.64,-9.9
1.84,-11.2
2.04,-10.5
2.24,-9.1
2.54,-6.9
2.84,-5.2
3.34,-3.2
3.84,-2.0
4.84,-0.9
5.84,-0.5
7.84,-0.2

O=C1NC[C@@H]1F and Cl, O···Cl

distance (Å),energy (kcal/mol)
2.66,-3.3
2.86,-7.8
3.06,-8.8
3.26,-8.2
3.46,-7.2
3.76,-5.4
4.06,-3.9
4.56,-2.2
5.06,-1.2
6.06,-0.4
7.06,-0.2
9.06,0.0

CC(=O)O and C#N, O···H

distance (Å),energy (kcal/mol)
1.63,-2.3
1.83,-5.1
2.03,-5.7
2.23,-5.4
2.43,-4.8
2.73,-3.7
3.03,-2.9
3.53,-1.9
4.03,-1.3
5.03,-0.7
6.03,-0.4
8.03,-0.2